Proton affinities, calculated (gas phase, 298.15 K, ±0.02 eV)

COc1ccnc(C(C)C)c1

{"ion_formed": "COc1cc[nH+]c(C(C)C)c1", "atom": "N", "proton_affinity_ev": 10.171}
{"ion_formed": "C[OH+]c1ccnc(C(C)C)c1", "atom": "O", "proton_affinity_ev": 7.860}

O=[N+]([O-])CC=NCO

{"ion_formed": "O=[N+]([O-])CC=[NH+]CO", "atom": "N", "proton_affinity_ev": 9.173}
{"ion_formed": "O=[N+]([O-])CC=NC[OH2+]", "atom": "O", "proton_affinity_ev": 8.075}

O=C(C=CCO)B(O)O

{"ion_formed": "OCC=CC(=[OH+])B(O)O", "atom": "O", "proton_affinity_ev": 9.007}
{"ion_formed": "O=C(C=CC[OH2+])B(O)O", "atom": "O", "proton_affinity_ev": 7.927}

C=CCC=CC(C)=O

{"ion_formed": "C=CCC=CC(C)=[OH+]", "atom": "O", "proton_affinity_ev": 8.932}